Enthalpies of homolysis (calculated, gas phase, 298.15 K, some bonds left out, machine-learned potential, ±2 kJ/mol)

**CC1CC2OCCC2S1**

bond	radicals formed	enthalpy of homolysis (kJ/mol)
C-C	[CH3] + [CH]1CC2OCCC2S1	348.7
C-H	C[C]1CC2OCCC2S1 + [H]	385.2
C-H	CC1CC2O[CH]CC2S1 + [H]	394.9
C-H	CC1CC2OCC[C]2S1 + [H]	398.1
C-H	CC1C[C]2OCCC2S1 + [H]	399.8
C-H	CC1CC2OC[CH]C2S1 + [H]	410.3
C-H	[CH2]C1CC2OCCC2S1 + [H]	422.3
C-H	CC1[CH]C2OCCC2S1 + [H]	422.6

**CC(=O)C=C(O)CF**

bond	radicals formed	enthalpy of homolysis (kJ/mol)
C-H	CC(=O)C=C(O)[CH]F + [H]	372.4
C-C	[CH3] + O=[C]C=C(O)CF	374.7
O-H	CC(=O)C=C([O])CF + [H]	400.0
C-H	[CH2]C(=O)C=C(O)CF + [H]	401.8
C-F	[CH2]C(O)=CC(C)=O + [F]	413.7
C-C	C[C]=O + [CH]=C(O)CF	456.7
C-H	CC(=O)[C]=C(O)CF + [H]	491.7
C-O	CC(=O)C=[C]CF + [OH]	504.9

**CC(C)(C)CC=Cc1cccc(F)c1**

bond	radicals formed	enthalpy of homolysis (kJ/mol)
C-C	C[C](C)C + [CH2]C=Cc1cccc(F)c1	284.7
C-H	CC(C)(C)[CH]C=Cc1cccc(F)c1 + [H]	352.5
C-C	[CH3] + C[C](C)CC=Cc1cccc(F)c1	366.4
C-C	[CH2]C(C)(C)C + [CH]=Cc1cccc(F)c1	426.7
C-H	[CH2]C(C)(C)CC=Cc1cccc(F)c1 + [H]	427.2
C-H	CC(C)(C)CC=[C]c1cccc(F)c1 + [H]	435.5
C-H	CC(C)(C)C[C]=Cc1cccc(F)c1 + [H]	448.4
C-H	CC(C)(C)CC=Cc1c[c]cc(F)c1 + [H]	472.6
C-H	CC(C)(C)CC=Cc1[c]ccc(F)c1 + [H]	476.3
C-H	CC(C)(C)CC=Cc1[c]c(F)ccc1 + [H]	479.4
C-H	CC(C)(C)CC=Cc1cc[c]c(F)c1 + [H]	483.3
C-C	[CH]=CCC(C)(C)C + Fc1c[c]ccc1	490.7
C-F	CC(C)(C)CC=Cc1c[c]ccc1 + [F]	529.6

**Oc1cccc(-c2ccccc2)c1O**

bond	radicals formed	enthalpy of homolysis (kJ/mol)
O-H	[O]c1c(O)cccc1-c1ccccc1 + [H]	333.7
O-H	[O]c1cccc(-c2ccccc2)c1O + [H]	339.2
C-H	Oc1cccc(-c2c[c]ccc2)c1O + [H]	471.3
C-H	Oc1cccc(-c2cc[c]cc2)c1O + [H]	472.9
C-O	Oc1[c]c(-c2ccccc2)ccc1 + [OH]	473.5
C-H	Oc1cccc(-c2[c]cccc2)c1O + [H]	474.2
C-H	Oc1c[c]cc(-c2ccccc2)c1O + [H]	474.4
C-H	Oc1cc[c]c(-c2ccccc2)c1O + [H]	476.0
C-O	[OH] + Oc1[c]cccc1-c1ccccc1	478.1
C-H	Oc1[c]ccc(-c2ccccc2)c1O + [H]	481.0
C-C	Oc1[c]cccc1O + [c]1ccccc1	498.7

**NC(=O)N1CCC(C=O)CC1=O**

bond	radicals formed	enthalpy of homolysis (kJ/mol)
C-C	NC(=O)N1CC[CH]CC1=O + [CH]=O	333.4
C-H	NC(=O)N1CC[C](C=O)CC1=O + [H]	360.9
C-H	NC(=O)N1CCC([C]=O)CC1=O + [H]	375.5
C-H	NC(=O)N1CCC(C=O)[CH]C1=O + [H]	388.5
C-H	NC(=O)N1[CH]CC(C=O)CC1=O + [H]	391.6
C-H	NC(=O)N1C[CH]C(C=O)CC1=O + [H]	411.4
C-N	N[C]=O + O=CC1CC[N]C(=O)C1	419.0
C-N	[NH2] + O=[C]N1CCC(C=O)CC1=O	433.8
N-H	[NH]C(=O)N1CCC(C=O)CC1=O + [H]	476.4

**Cc1ccc(C)cc1**

bond	radicals formed	enthalpy of homolysis (kJ/mol)
C-H	[CH2]c1ccc(C)cc1 + [H]	373.4
C-C	[CH3] + Cc1cc[c]cc1	431.9
C-H	Cc1[c]cc(C)cc1 + [H]	469.9

**COC(=O)CC(=O)C=C[N+](=O)[O-]**

bond	radicals formed	enthalpy of homolysis (kJ/mol)
C-N	[CH]=CC(=O)CC(=O)OC + O=[N+][O-]	283.7
C-C	[CH2]C(=O)OC + O=[C]C=C[N+](=O)[O-]	296.3
C-C	CO[C]=O + [CH2]C(=O)C=C[N+](=O)[O-]	354.4
C-O	[CH3] + [O]C(=O)CC(=O)C=C[N+](=O)[O-]	378.4
C-H	COC(=O)[CH]C(=O)C=C[N+](=O)[O-] + [H]	385.4
C-C	COC(=O)C[C]=O + [CH]=C[N+](=O)[O-]	402.9
C-H	[CH2]OC(=O)CC(=O)C=C[N+](=O)[O-] + [H]	419.1
C-O	C[O] + O=[C]CC(=O)C=C[N+](=O)[O-]	423.0
C-H	COC(=O)CC(=O)[C]=C[N+](=O)[O-] + [H]	461.3
C-H	COC(=O)CC(=O)C=[C][N+](=O)[O-] + [H]	489.7